Bond dissociation enthalpies (calculated, gas phase, 298.15 K, some bonds left out, ±0.5 kcal/mol)

NC=NOC(=O)CC(=O)O:

bond: radicals formed, bond dissociation enthalpy (kcal/mol)
N-O: [N]=CN + [O]C(=O)CC(=O)O, 60.1
C-O: NC=N[O] + O=[C]CC(=O)O, 82.7
C-C: NC=NO[C]=O + [CH2]C(=O)O, 86.8
C-C: [CH2]C(=O)ON=CN + O=[C]O, 88.1
C-H: NC=NOC(=O)[CH]C(=O)O + [H], 94.3
N-H: [NH]C=NOC(=O)CC(=O)O + [H], 98.2
C-N: [NH2] + [CH]=NOC(=O)CC(=O)O, 107.3
C-H: N[C]=NOC(=O)CC(=O)O + [H], 110.2
C-O: NC=NOC(=O)C[C]=O + [OH], 110.2
O-H: NC=NOC(=O)CC([O])=O + [H], 110.9

NC=NOC(=O)CC(N)=O:

N-O: [N]=CN + NC(=O)CC([O])=O, 58.9
C-O: NC=N[O] + NC(=O)C[C]=O, 81.8
C-C: [CH2]C(=O)ON=CN + N[C]=O, 84.3
C-C: NC=NO[C]=O + [CH2]C(N)=O, 88.9
C-H: NC=NOC(=O)[CH]C(N)=O + [H], 93.4
N-H: [NH]C=NOC(=O)CC(N)=O + [H], 97.4
C-N: NC=NOC(=O)C[C]=O + [NH2], 101.1
C-N: [NH2] + [CH]=NOC(=O)CC(N)=O, 105.5
C-H: N[C]=NOC(=O)CC(N)=O + [H], 108.8
N-H: [NH]C(=O)CC(=O)ON=CN + [H], 114.0

NC=NOC(=O)Cc1cccs1:

N-O: [N]=CN + [O]C(=O)Cc1cccs1, 56.4
C-C: NC=NO[C]=O + [CH2]c1cccs1, 75.2
C-H: NC=NOC(=O)[CH]c1cccs1 + [H], 79.3
C-O: NC=N[O] + O=[C]Cc1cccs1, 80.2
N-H: [NH]C=NOC(=O)Cc1cccs1 + [H], 96.5
C-C: [CH2]C(=O)ON=CN + [c]1cccs1, 102.7
C-N: [NH2] + [CH]=NOC(=O)Cc1cccs1, 105.3
C-H: N[C]=NOC(=O)Cc1cccs1 + [H], 109.2
C-H: NC=NOC(=O)Cc1c[c]cs1 + [H], 115.4
C-H: NC=NOC(=O)Cc1[c]ccs1 + [H], 115.7
C-H: NC=NOC(=O)Cc1cc[c]s1 + [H], 117.4

NCC(=O)ON=CC1CCC1:

C-O: NC[C]=O + [O]N=CC1CCC1, 72.7
C-H: N[CH]C(=O)ON=CC1CCC1 + [H], 80.3
C-N: [NH2] + [CH2]C(=O)ON=CC1CCC1, 82.7
C-C: [CH2]N + O=[C]ON=CC1CCC1, 84.4
C-H: NCC(=O)ON=C[C]1CCC1 + [H], 85.5
C-C: [CH]=NOC(=O)CN + [CH]1CCC1, 98.8
C-H: NCC(=O)ON=CC1[CH]CC1 + [H], 100.8
N-H: [NH]CC(=O)ON=CC1CCC1 + [H], 100.8
C-H: NCC(=O)ON=CC1C[CH]C1 + [H], 101.1
C-H: NCC(=O)ON=[C]C1CCC1 + [H], 103.0

NCC=NOC(=O)CCN:

N-O: [N]=CCN + NCCC([O])=O, 51.0
C-N: [NH2] + [CH2]C=NOC(=O)CCN, 72.3
C-O: NCC=N[O] + NCC[C]=O, 73.0
C-H: N[CH]C=NOC(=O)CCN + [H], 75.9
C-C: [CH2]C(=O)ON=CCN + [CH2]N, 79.9
C-N: [CH2]CC(=O)ON=CCN + [NH2], 87.2
C-C: [CH2]N + [CH]=NOC(=O)CCN, 89.6
C-H: N[CH]CC(=O)ON=CCN + [H], 91.7
C-C: NCC=NO[C]=O + [CH2]CN, 92.8
C-H: NC[CH]C(=O)ON=CCN + [H], 95.6
N-H: [NH]CCC(=O)ON=CCN + [H], 100.7
N-H: [NH]CC=NOC(=O)CCN + [H], 100.9
C-H: NC[C]=NOC(=O)CCN + [H], 102.7

NCC=NOC(=O)Cc1ccc([N+](=O)[O-])cc1:

N-O: [N]=CCN + [O]C(=O)Cc1ccc([N+](=O)[O-])cc1, 51.4
C-N: [NH2] + [CH2]C=NOC(=O)Cc1ccc([N+](=O)[O-])cc1, 72.4
C-O: NCC=N[O] + O=[C]Cc1ccc([N+](=O)[O-])cc1, 72.9
C-H: N[CH]C=NOC(=O)Cc1ccc([N+](=O)[O-])cc1 + [H], 74.5
C-C: NCC=NO[C]=O + [CH2]c1ccc([N+](=O)[O-])cc1, 77.5
C-H: NCC=NOC(=O)[CH]c1ccc([N+](=O)[O-])cc1 + [H], 86.2
C-C: [CH2]N + [CH]=NOC(=O)Cc1ccc([N+](=O)[O-])cc1, 90.2
C-C: [CH2]C(=O)ON=CCN + O=[N+]([O-])c1cc[c]cc1, 98.9
N-H: [NH]CC=NOC(=O)Cc1ccc([N+](=O)[O-])cc1 + [H], 100.5
C-H: NC[C]=NOC(=O)Cc1ccc([N+](=O)[O-])cc1 + [H], 104.6
C-H: NCC=NOC(=O)Cc1[c]cc([N+](=O)[O-])cc1 + [H], 113.5
C-H: NCC=NOC(=O)Cc1c[c]c([N+](=O)[O-])cc1 + [H], 115.5

NCCC(=O)ON=C[SiH3]:

N-O: NCCC([O])=O + [N]=C[SiH3], 48.3
C-O: NCC[C]=O + [O]N=C[SiH3], 70.8
C-C: [CH2]N + [CH2]C(=O)ON=C[SiH3], 80.3
C-N: [NH2] + [CH2]CC(=O)ON=C[SiH3], 87.1
Si-H: NCCC(=O)ON=C[SiH2] + [H], 90.2
C-Si: [CH]=NOC(=O)CCN + [SiH3], 90.5
C-H: N[CH]CC(=O)ON=C[SiH3] + [H], 92.4
C-C: [CH2]CN + O=[C]ON=C[SiH3], 92.7
C-H: NC[CH]C(=O)ON=C[SiH3] + [H], 96.8
N-H: [NH]CCC(=O)ON=C[SiH3] + [H], 101.6

Nc1ccc(CC(=O)ON=CC2CO2)cc1:

N-O: Nc1ccc(CC([O])=O)cc1 + [N]=CC1CO1, 50.7
C-O: Nc1ccc(C[C]=O)cc1 + [O]N=CC1CO1, 73.0
C-C: [CH2]c1ccc(N)cc1 + O=[C]ON=CC1CO1, 78.1
C-H: Nc1ccc([CH]C(=O)ON=CC2CO2)cc1 + [H], 82.5
N-H: [NH]c1ccc(CC(=O)ON=CC2CO2)cc1 + [H], 90.8
C-H: Nc1ccc(CC(=O)ON=C[C]2CO2)cc1 + [H], 92.7
C-C: Nc1cc[c]cc1 + [CH2]C(=O)ON=CC1CO1, 99.4
C-C: [CH]=NOC(=O)Cc1ccc(N)cc1 + [CH]1CO1, 102.2
C-H: Nc1ccc(CC(=O)ON=CC2[CH]O2)cc1 + [H], 103.8
C-N: [NH2] + O=C(Cc1cc[c]cc1)ON=CC1CO1, 104.3
C-H: Nc1ccc(CC(=O)ON=[C]C2CO2)cc1 + [H], 105.5
C-H: Nc1c[c]c(CC(=O)ON=CC2CO2)cc1 + [H], 112.7
C-H: Nc1[c]cc(CC(=O)ON=CC2CO2)cc1 + [H], 113.2